## Effects of one substituent, calculated (gas phase, 298.15 K, ±0.5 kcal/mol)

### Bond dissociation enthalpy

substituent      molecule                 product                          bond dissociation enthalpy (kcal/mol)
H                CN(C=O)CC(C)(C)C         CN([C]=O)CC(C)(C)C + [H]         94.1
vinyl            C=CCN(C=O)CC(C)(C)C      C=CCN([C]=O)CC(C)(C)C + [H]      94.3
carboxymethyl    CC(C)(C)CN(C=O)CCC(=O)O  CC(C)(C)CN([C]=O)CCC(=O)O + [H]  94.7
methoxycarbonyl  COC(=O)CN(C=O)CC(C)(C)C  COC(=O)CN([C]=O)CC(C)(C)C + [H]  94.9
chloromethyl     CC(C)(C)CN(C=O)CCCl      CC(C)(C)CN([C]=O)CCCl + [H]      94.9
cyanomethyl      CC(C)(C)CN(C=O)CCC#N     CC(C)(C)CN([C]=O)CCC#N + [H]     95.3

### Deprotonation enthalpy

substituent      molecule                         product                             deprotonation enthalpy (kcal/mol)
carboxy          CSc1cccc(C(=O)NCC(=O)O)c1        CSc1cccc(C(=O)[N-]CC(=O)O)c1        332.1
methylsulfonyl   CSc1cccc(C(=O)NCS(C)(=O)=O)c1    CSc1cccc(C(=O)[N-]CS(C)(=O)=O)c1    335.0
cyano            CSc1cccc(C(=O)NCC#N)c1           CSc1cccc(C(=O)[N-]CC#N)c1           335.5
nitro            CSc1cccc(C(=O)NC[N+](=O)[O-])c1  CSc1cccc(C(=O)[N-]C[N+](=O)[O-])c1  336.8
carbamoyl        CSc1cccc(C(=O)NCC(N)=O)c1        CSc1cccc(C(=O)[N-]CC(N)=O)c1        339.3
trifluoromethyl  CSc1cccc(C(=O)NCC(F)(F)F)c1      CSc1cccc(C(=O)[N-]CC(F)(F)F)c1      339.5
chloro           CSc1cccc(C(=O)NCCl)c1            CSc1cccc(C(=O)[N-]CCl)c1            340.4
fluoro           CSc1cccc(C(=O)NCF)c1             CSc1cccc(C(=O)[N-]CF)c1             342.3
hydroxymethyl    CSc1cccc(C(=O)NCCO)c1            CSc1cccc(C(=O)[N-]CCO)c1            342.5
mercapto         CSc1cccc(C(=O)NCS)c1             CSc1cccc(C(=O)[N-]CS)c1             343.0
acetamido        CSc1cccc(C(=O)NCNC(C)=O)c1       CSc1cccc(C(=O)[N-]CNC(C)=O)c1       343.3
formyl           CSc1cccc(C(=O)NCC=O)c1           CSc1cccc(C(=O)[N-]CC=O)c1           343.8
acetyl           CSc1cccc(C(=O)NCC(C)=O)c1        CSc1cccc(C(=O)[N-]CC(C)=O)c1        344.3
hydroxy          CSc1cccc(C(=O)NCO)c1             CSc1cccc(C(=O)[N-]CO)c1             344.8
methylthio       CSCNC(=O)c1cccc(SC)c1            CSC[N-]C(=O)c1cccc(SC)c1            345.1
ethynyl          C#CCNC(=O)c1cccc(SC)c1           C#CC[N-]C(=O)c1cccc(SC)c1           345.5
acetoxy          CSc1cccc(C(=O)NCOC(C)=O)c1       CSc1cccc(C(=O)[N-]COC(C)=O)c1       346.1
phenyl           CSc1cccc(C(=O)NCc2ccccc2)c1      CSc1cccc(C(=O)[N-]Cc2ccccc2)c1      347.0
methoxy          COCNC(=O)c1cccc(SC)c1            COC[N-]C(=O)c1cccc(SC)c1            347.5
methoxycarbonyl  COC(=O)CNC(=O)c1cccc(SC)c1       COC(=O)C[N-]C(=O)c1cccc(SC)c1       347.9
amino            CSc1cccc(C(=O)NCN)c1             CSc1cccc(C(=O)[N-]CN)c1             347.9
dimethylamino    CSc1cccc(C(=O)NCN(C)C)c1         CSc1cccc(C(=O)[N-]CN(C)C)c1         348.1
vinyl            C=CCNC(=O)c1cccc(SC)c1           C=CC[N-]C(=O)c1cccc(SC)c1           348.6
aminomethyl      CSc1cccc(C(=O)NCCN)c1            CSc1cccc(C(=O)[N-]CCN)c1            348.8
cyclopropyl      CSc1cccc(C(=O)NCC2CC2)c1         CSc1cccc(C(=O)[N-]CC2CC2)c1         349.1
tert-butyl       CSc1cccc(C(=O)NCC(C)(C)C)c1      CSc1cccc(C(=O)[N-]CC(C)(C)C)c1      349.7
isopropyl        CSc1cccc(C(=O)NCC(C)C)c1         CSc1cccc(C(=O)[N-]CC(C)C)c1         350.0
ethyl            CCCNC(=O)c1cccc(SC)c1            CCC[N-]C(=O)c1cccc(SC)c1            350.9
methyl           CCNC(=O)c1cccc(SC)c1             CC[N-]C(=O)c1cccc(SC)c1             351.3
H                CNC(=O)c1cccc(SC)c1              C[N-]C(=O)c1cccc(SC)c1              351.7

### Proton affinity

substituent      molecule                           product                                proton affinity (kcal/mol)
nitro            O=[N+]([O-])c1coc([N+](=O)[O-])n1  O=[N+]([O-])c1coc([N+](=O)[O-])[nH+]1  179.9
cyano            N#Cc1nc([N+](=O)[O-])co1           N#Cc1[nH+]c([N+](=O)[O-])co1           180.8
trifluoromethyl  O=[N+]([O-])c1coc(C(F)(F)F)n1      O=[N+]([O-])c1coc(C(F)(F)F)[nH+]1      185.0
fluoro           O=[N+]([O-])c1coc(F)n1             O=[N+]([O-])c1coc(F)[nH+]1             185.8
formyl           O=Cc1nc([N+](=O)[O-])co1           O=Cc1[nH+]c([N+](=O)[O-])co1           189.7
methylsulfonyl   CS(=O)(=O)c1nc([N+](=O)[O-])co1    CS(=O)(=O)c1[nH+]c([N+](=O)[O-])co1    191.0
chloro           O=[N+]([O-])c1coc(Cl)n1            O=[N+]([O-])c1coc(Cl)[nH+]1            191.7
carboxy          O=C(O)c1nc([N+](=O)[O-])co1        O=C(O)c1[nH+]c([N+](=O)[O-])co1        192.6
H                O=[N+]([O-])c1cocn1                O=[N+]([O-])c1coc[nH+]1                193.2
bromo            O=[N+]([O-])c1coc(Br)n1            O=[N+]([O-])c1coc(Br)[nH+]1            193.6
acetyl           CC(=O)c1nc([N+](=O)[O-])co1        CC(=O)c1[nH+]c([N+](=O)[O-])co1        194.9
carbamoyl        NC(=O)c1nc([N+](=O)[O-])co1        NC(=O)c1[nH+]c([N+](=O)[O-])co1        195.0
hydroxy          O=[N+]([O-])c1coc(O)n1             O=[N+]([O-])c1coc(O)[nH+]1             196.6
methoxycarbonyl  COC(=O)c1nc([N+](=O)[O-])co1       COC(=O)c1[nH+]c([N+](=O)[O-])co1       196.9
ethynyl          C#Cc1nc([N+](=O)[O-])co1           C#Cc1[nH+]c([N+](=O)[O-])co1           197.1
mercapto         O=[N+]([O-])c1coc(S)n1             O=[N+]([O-])c1coc(S)[nH+]1             198.3
methyl           Cc1nc([N+](=O)[O-])co1             Cc1[nH+]c([N+](=O)[O-])co1             201.0
vinyl            C=Cc1nc([N+](=O)[O-])co1           C=Cc1[nH+]c([N+](=O)[O-])co1           201.9
methoxy          COc1nc([N+](=O)[O-])co1            COc1[nH+]c([N+](=O)[O-])co1            202.0
hydroxymethyl    O=[N+]([O-])c1coc(CO)n1            O=[N+]([O-])c1coc(CO)[nH+]1            202.6
methylthio       CSc1nc([N+](=O)[O-])co1            CSc1[nH+]c([N+](=O)[O-])co1            203.0
ethyl            CCc1nc([N+](=O)[O-])co1            CCc1[nH+]c([N+](=O)[O-])co1            203.3
acetoxy          CC(=O)Oc1nc([N+](=O)[O-])co1       CC(=O)Oc1[nH+]c([N+](=O)[O-])co1       204.1
isopropyl        CC(C)c1nc([N+](=O)[O-])co1         CC(C)c1[nH+]c([N+](=O)[O-])co1         204.6
amino            Nc1nc([N+](=O)[O-])co1             Nc1[nH+]c([N+](=O)[O-])co1             205.9
cyclopropyl      O=[N+]([O-])c1coc(C2CC2)n1         O=[N+]([O-])c1coc(C2CC2)[nH+]1         205.9
phenyl           O=[N+]([O-])c1coc(-c2ccccc2)n1     O=[N+]([O-])c1coc(-c2ccccc2)[nH+]1     206.1
tert-butyl       CC(C)(C)c1nc([N+](=O)[O-])co1      CC(C)(C)c1[nH+]c([N+](=O)[O-])co1      206.3
aminomethyl      NCc1nc([N+](=O)[O-])co1            NCc1[nH+]c([N+](=O)[O-])co1            206.8
benzyl           O=[N+]([O-])c1coc(Cc2ccccc2)n1     O=[N+]([O-])c1coc(Cc2ccccc2)[nH+]1     207.7
acetamido        CC(=O)Nc1nc([N+](=O)[O-])co1       CC(=O)Nc1[nH+]c([N+](=O)[O-])co1       209.8